Calculated proton affinities (isolated molecules, 298.15 K, ±2 kJ/mol)

CS(=O)(=O)c1ccc2c(N)c[nH]c2c1

ion formed	atom	proton affinity (kJ/mol)
CS(=O)(=O)c1ccc2c([NH3+])c[nH]c2c1	N	877.3
CS(=O)(=[OH+])c1ccc2c(N)c[nH]c2c1	O	861.6

CS(=O)(=O)c1ccc2c(O)c[nH]c2c1

ion formed	atom	proton affinity (kJ/mol)
CS(=O)(=[OH+])c1ccc2c(O)c[nH]c2c1	O	858.1
CS(=O)(=O)c1ccc2c([OH2+])c[nH]c2c1	O	738.0

CS(=O)(=O)c1ccc2c(S)c[nH]c2c1

ion formed	atom	proton affinity (kJ/mol)
CS(=O)(=[OH+])c1ccc2c(S)c[nH]c2c1	O	848.8
CS(=O)(=O)c1ccc2c([SH2+])c[nH]c2c1	S	793.1

CS(=O)(=O)c1ccc2c([N+](=O)[O-])c[nH]c2c1

ion formed	atom	proton affinity (kJ/mol)
CS(=O)(=[OH+])c1ccc2c([N+](=O)[O-])c[nH]c2c1	O	825.6

CS(=O)(=O)c1ccc2cc[nH]c2c1

ion formed	atom	proton affinity (kJ/mol)
CS(=O)(=[OH+])c1ccc2cc[nH]c2c1	O	855.7

CSc1c[nH]c2cc(-c3ccccc3)ccc12

ion formed	atom	proton affinity (kJ/mol)
C[SH+]c1c[nH]c2cc(-c3ccccc3)ccc12	S	873.5